## Calculated proton affinities (gas phase, 298.15 K, ±0.6 kcal/mol)

### N#CCC1C=CC(c2ccc(Cl)cc2)C=C1

ion formed: atom, proton affinity (kcal/mol)
- [NH+]#CCC1C=CC(c2ccc(Cl)cc2)C=C1: N, 193.1

### N#CCC1C=CCC=C1

- [NH+]#CCC1C=CCC=C1: N, 195.0

### N#Cc1ccc(C2C=CC(CC(=O)O)C=C2)cc1

- [NH+]#Cc1ccc(C2C=CC(CC(=O)O)C=C2)cc1: N, 200.8
- N#Cc1ccc(C2C=CC(CC(O)=[OH+])C=C2)cc1: O, 199.1
- N#Cc1ccc(C2C=CC(CC(=O)[OH2+])C=C2)cc1: O, 183.6